Geometry (computed, gas phase, Å, at the energy minimum)

CC/C=C\[C@H](C=O)[C@@H]1CO1, C8H12O2

Rotational constants (GHz): 2.072, 0.891, 0.703

22
CC/C=C\[C@H](C=O)[C@@H]1CO1 C8H12O2
C 0.449 2.784 -0.130
C -0.733 1.905 0.276
C -0.319 0.870 1.273
C -0.301 -0.455 1.106
C -0.719 -1.191 -0.139
C -1.406 -2.477 0.260
O -1.064 -3.577 -0.101
C 0.407 -1.458 -1.111
C 1.815 -1.302 -0.759
O 1.138 -0.308 -1.538
H 1.211 2.179 -0.617
H 0.893 3.266 0.742
H 0.131 3.564 -0.821
H -1.157 1.440 -0.612
H -1.513 2.529 0.720
H 0.039 1.255 2.223
H 0.074 -1.070 1.917
H -1.477 -0.599 -0.663
H -2.267 -2.349 0.940
H 0.162 -2.148 -1.908
H 2.559 -1.874 -1.298
H 2.080 -0.982 0.240

CC/C=C\[C@H](C=O)CO, C7H12O2

Rotational constants (GHz): 2.867, 0.781, 0.708

21
CC/C=C\[C@H](C=O)CO C7H12O2
C 2.891 -1.072 0.165
C 1.998 -0.072 -0.568
C 0.778 -0.734 -1.127
C -0.498 -0.524 -0.788
C -1.013 0.448 0.236
C -1.500 -0.337 1.434
O -2.631 -0.296 1.862
C -2.120 1.329 -0.331
O -2.593 2.271 0.607
H 3.186 -1.885 -0.498
H 3.796 -0.591 0.532
H 2.367 -1.509 1.014
H 2.562 0.372 -1.392
H 1.729 0.743 0.102
H 0.969 -1.486 -1.887
H -1.261 -1.112 -1.286
H -0.201 1.084 0.599
H -0.745 -0.986 1.911
H -2.933 0.695 -0.697
H -1.730 1.894 -1.176
H -3.050 1.768 1.287